Computed tautomeric equilibria (isolated molecules, 298.15 K, machine-learned potential, ±2 kJ/mol)

tautomer A	tautomer B	ΔH (A to B) (kJ/mol)	ΔG (A to B) (kJ/mol)	B at equilibrium (%)
C=C(O)OCOC(O)=C(N)Cl	CC(=O)OCOC(=O)C(N)Cl	-204	-208	>99
C=C(O)OCOC(O)C(=N)Cl	CC(=O)OCOC(=O)C(N)Cl	-179	-186	>99
CC(=O)OCOC(O)C(=N)Cl	CC(=O)OCOC(=O)C(N)Cl	-74	-74	>99
C=C(O)OCOC(=O)C(N)Cl	CC(=O)OCOC(=O)C(N)Cl	-106	-109	>99
C=C(O)OCOC(=O)C(N)OC(C)=O	CC(=O)OCOC(=O)C(N)OC(C)=O	-115	-113	>99
C=C(O)OC(=N)C(O)OCOC(C)=O	CC(=O)OCOC(=O)C(N)OC(C)=O	-163	-171	>99
C=C(O)OCOC(O)=C(N)OC(=C)O	CC(=O)OCOC(=O)C(N)OC(C)=O	-328	-329	>99
CC(=O)OCOC(O)=C(N)OC(C)=O	CC(=O)OCOC(=O)C(N)OC(C)=O	-110	-106	>99
C=C(O)OCOC(=O)C(N)=[N+]([O-])O	CC(=O)OCOC(=O)C(N)[N+](=O)[O-]	-130	-135	>99
CC(=O)OCOC(O)=C(N)[N+](=O)[O-]	CC(=O)OCOC(=O)C(N)[N+](=O)[O-]	-89	-89	>99
C=C(O)OCOC(=O)C(N)[N+](=O)[O-]	CC(=O)OCOC(=O)C(N)[N+](=O)[O-]	-113	-117	>99
CC(=O)OCOC(=O)C(N)=[N+]([O-])O	CC(=O)OCOC(=O)C(N)[N+](=O)[O-]	-27	-29	>99
CC(C)(C)C(N)=C(O)OCC#N	CC(C)(C)C(N)C(=O)OCC#N	-100	-101	>99
CC(C)(C)C(=N)C(O)OCC#N	CC(C)(C)C(N)C(=O)OCC#N	-72	-75	>99
CC(C)(C)C(N)C(=O)OC=C(O)O	CC(C)(C)C(N)C(=O)OCC(=O)O	-108	-108	>99
CC(C)(C)C(=N)C(O)OC=C(O)O	CC(C)(C)C(N)C(=O)OCC(=O)O	-174	-178	>99
CC(C)(C)C(N)=C(O)OC=C(O)O	CC(C)(C)C(N)C(=O)OCC(=O)O	-207	-207	>99
CC(C)(C)C(=N)C(O)OCC(=O)O	CC(C)(C)C(N)C(=O)OCC(=O)O	-86	-85	>99
CC(C)(C)C(=N)C(O)OCCO	CC(C)(C)C(N)C(=O)OCCO	-79	-80	>99
CC(C)(C)C(N)=C(O)OCCO	CC(C)(C)C(N)C(=O)OCCO	-118	-120	>99
CC(C)(C)C(N)=C(O)OCCc1ccccc1	CC(C)(C)C(N)C(=O)OCCc1ccccc1	-112	-110	>99
CC(C)(C)C(=N)C(O)OCCc1ccccc1	CC(C)(C)C(N)C(=O)OCCc1ccccc1	-82	-82	>99
CC(C)(C)C(N)=C(O)OCCl	CC(C)(C)C(N)C(=O)OCCl	-97	-98	>99
CC(C)(C)C(=N)C(O)OCCl	CC(C)(C)C(N)C(=O)OCCl	-65	-66	>99